Tautomers (computed, isolated molecules, 298.15 K, from a machine-learned potential, ±0.018 eV)

tautomer A: tautomer B, ΔH (A to B) (eV), ΔG (A to B) (eV)
CC(=O)OCC(O)=CO: CC(=O)OCC(=O)CO, -0.181, -0.208
C=C(O)OC=C(O)CO: CC(=O)OCC(=O)CO, -1.660, -1.669
C=C(O)OCC(O)C=O: CC(=O)OCC(=O)CO, -1.246, -1.259
C=C(O)OCC(O)=CO: CC(=O)OCC(=O)CO, -1.479, -1.503
CC(C)(C)C=C(O)CS: CC(C)(C)CC(=O)CS, -0.431, -0.439
CC(C)(C)CC(O)=CS: CC(C)(C)CC(=O)CS, -0.241, -0.256
CC(C)(C)CC(O)C=S: CC(C)(C)CC(=O)CS, -0.598, -0.621
CC(C)C=C(O)CCN: CC(C)CC(=O)CCN, -0.388, -0.405
CC(C)CC(O)=CCN: CC(C)CC(=O)CCN, -0.317, -0.336